**Proton affinities of OCCC1CSCS1 (calculated, gas phase, 298.15 K, ±0.5 kcal/mol)**

ion formed	atom	proton affinity (kcal/mol)
OCCC1CSC[SH+]1	S	206.1
OCCC1C[SH+]CS1	S	204.9
[OH2+]CCC1CSCS1	O	204.4